Enthalpies of homolysis, calculated (isolated molecules, 298.15 K, ±2 kJ/mol):

**CC(=O)CCC(Cc1ccccc1)NC(C)=O**

bond  radicals formed                                        enthalpy of homolysis (kJ/mol)
C-H   CC(=O)CCC(Cc1cc[c]cc1)NC(C)=O + [H] (hydrogen atom)    472
C-H   CC(=O)CCC(Cc1[c]cccc1)NC(C)=O + [H] (hydrogen atom)    470
C-H   CC(=O)CCC(Cc1c[c]ccc1)NC(C)=O + [H] (hydrogen atom)    470
N-H   CC(=O)CCC(Cc1ccccc1)[N]C(C)=O + [H] (hydrogen atom)    444
C-C   [CH2]C(CCC(C)=O)NC(C)=O + [c]1ccccc1 (phenyl radical)  436
C-N   CC(=O)CCC([NH])Cc1ccccc1 + C[C]=O (acetyl radical)     418
C-H   CC(=O)C[CH]C(Cc1ccccc1)NC(C)=O + [H] (hydrogen atom)   417
C-H   [CH2]C(=O)NC(CCC(C)=O)Cc1ccccc1 + [H] (hydrogen atom)  413
C-N   CC(=O)CC[CH]Cc1ccccc1 + CC([NH])=O                     411
C-H   CC(=O)CC[C](Cc1ccccc1)NC(C)=O + [H] (hydrogen atom)    409
C-H   [CH2]C(=O)CCC(Cc1ccccc1)NC(C)=O + [H] (hydrogen atom)  403
C-H   CC(=O)CCC([CH]c1ccccc1)NC(C)=O + [H] (hydrogen atom)   382
C-H   CC(=O)[CH]CC(Cc1ccccc1)NC(C)=O + [H] (hydrogen atom)   381
C-C   CC(=O)CCC(Cc1ccccc1)N[C]=O + [CH3] (methyl radical)    371
C-C   [CH2]C(C)=O + [CH2]C(Cc1ccccc1)NC(C)=O                 365
C-C   [CH2]CC(C)=O + CC(=O)N[CH]Cc1ccccc1                    361
C-C   C[C]=O (acetyl radical) + [CH2]CC(Cc1ccccc1)NC(C)=O    361
C-C   [CH3] (methyl radical) + CC(=O)NC(CC[C]=O)Cc1ccccc1    360
C-C   CC(=O)CC[CH]NC(C)=O + [CH2]c1ccccc1 (benzyl radical)   301

**COCCCCC(C)=O**

bond  radicals formed                          enthalpy of homolysis (kJ/mol)
C-H   COC[CH]CCC(C)=O + [H] (hydrogen atom)    419
C-H   COCC[CH]CC(C)=O + [H] (hydrogen atom)    415
C-H   [CH2]C(=O)CCCCOC + [H] (hydrogen atom)   403
C-H   [CH2]OCCCCC(C)=O + [H] (hydrogen atom)   402
C-H   CO[CH]CCCC(C)=O + [H] (hydrogen atom)    392
C-H   COCCC[CH]C(C)=O + [H] (hydrogen atom)    384
C-C   [CH2]COC + [CH2]CC(C)=O                  378
C-C   [CH2]OC + [CH2]CCC(C)=O                  364
C-O   C[O] (methoxy radical) + [CH2]CCCC(C)=O  361
C-C   [CH2]CCOC + [CH2]C(C)=O                  353
C-C   COCCCC[C]=O + [CH3] (methyl radical)     352
C-C   [CH2]CCCOC + C[C]=O (acetyl radical)     352
C-O   [CH3] (methyl radical) + CC(=O)CCCC[O]   349

**COC(=O)c1cccc(C=O)n1**

bond  radicals formed                                 enthalpy of homolysis (kJ/mol)
C-H   COC(=O)c1cc[c]c(C=O)n1 + [H] (hydrogen atom)    483
C-H   COC(=O)c1[c]ccc(C=O)n1 + [H] (hydrogen atom)    482
C-H   COC(=O)c1c[c]cc(C=O)n1 + [H] (hydrogen atom)    471
C-O   C[O] (methoxy radical) + O=[C]c1cccc(C=O)n1     423
C-C   CO[C]=O + O=Cc1ccc[c]n1                         421
C-H   [CH2]OC(=O)c1cccc(C=O)n1 + [H] (hydrogen atom)  416
C-C   COC(=O)c1ccc[c]n1 + [CH]=O (formyl radical)     393
C-H   COC(=O)c1cccc([C]=O)n1 + [H] (hydrogen atom)    392
C-O   [CH3] (methyl radical) + [O]C(=O)c1cccc(C=O)n1  370